## Computed enthalpies of isomers (isolated molecules, 298.15 K)

### C13H21N5O2S (±4 kJ/mol)

isomer                                              ΔH relative to the lowest isomer listed (kJ/mol)
C[C@@H]1Cc2nc(NCC[C@H](NO)[C@H]3OCCS3)ncc2N1        354.4
C[C@@H](CC(N)=O)[C@H]1CC[C@H](NC(=O)Nc2ncsn2)CC1    0.0
ON[C@@H](O[C@@]12CCCN[C@@]13NCCC[C@H]3C2)c1ncsn1    449.7
CC(C)[C@@H]1C[C@H](C#CN[C@H](S)Oc2nnno2)CC[C@@H]1N  577.8

### C16H22ClFN2O3Si (±1.4 kJ/mol)

isomer                                                          ΔH relative to the lowest isomer listed (kJ/mol)
COC(=O)[C@@H]1C[C@@](Cl)([Si](C)(C)CC(=O)Nc2ccccc2)[C@@H](F)N1  0.0
COC(=O)[C@@H]1C[C@](Cl)([Si](C)(C)CC(=O)Nc2ccccc2)[C@@H](F)N1   20.9
COC(=O)[C@@H]1C[C@](Cl)([Si](C)(C)CC(=O)Nc2ccccc2)[C@H](F)N1    2.5
COC(=O)[C@@H]1C[C@@](Cl)([Si](C)(C)CC(=O)Nc2ccccc2)[C@H](F)N1   21.3

### C19H25N3OS (±4 kJ/mol)

isomer                                                          ΔH relative to the lowest isomer listed (kJ/mol)
CCc1ncccc1CN[C@@H](C(=O)C1CCCCC1)c1nccs1                        55.5
CC(C)(C)c1nc2c(nc1CCO)C[C@@](S)(Cc1cccnc1)C2                    54.0
O=C([C@@H]1CS[C@@H]2Cc3nccnc3N[C@@H]21)[C@]12CCCC[C@H]1CCC2     0.0
C[C@@H]1SC[C@H](CNc2ccccc2)[C@@H]2C[C@@H](N(C)c3ccon3)[C@@H]21  288.5

### C8H7BrO (±0.8 kJ/mol)

isomer                     ΔH relative to the lowest isomer listed (kJ/mol)
Br[C@@H]1O[C@H]1c1ccccc1   0.0
Br[C@@H]1O[C@@H]1c1ccccc1  4.3

### C9H10BNO5 (±1.1 kJ/mol)

isomer                                     ΔH relative to the lowest isomer listed (kJ/mol)
O=[N+]([O-])c1ccc([C@@H](O)/C=C\B(O)O)cc1  2.2
O=[N+]([O-])c1ccc([C@@H](O)/C=C/B(O)O)cc1  0.0

### C8H13N (±0.8 kJ/mol)

isomer                    ΔH relative to the lowest isomer listed (kJ/mol)
C#CC[C@@H]1CC[C@H](N)C1   3.2
C#CC[C@@H]1CC[C@@H](N)C1  0.0

### C5H10O5S (±0.9 kJ/mol)

isomer                         ΔH relative to the lowest isomer listed (kJ/mol)
CO[C@@](O)(CC(=O)O)[S@@](C)=O  0.0
CO[C@@](O)(CC(=O)O)[S@](C)=O   0.5

### C7H10O2S (±1.9 kJ/mol)

isomer               ΔH relative to the lowest isomer listed (kJ/mol)
C=C/C=C(\CO)C(=O)SC  23.0
CSC(=O)C(=O)C1CCC1   12.5
CCc1oc(S)cc1CO       0.0
COCc1ccc(CO)s1       23.3
CSc1ccc(CCO)o1       5.9